Bond strengths (computed, gas phase, 298.15 K, ±0.5 kcal/mol)

**c1cnc2cscc2n1**

{"bond": "C-H", "radicals_formed": "[c]1cnc2cscc2n1 + [H]", "bond_dissociation_enthalpy_kcal_per_mol": 105.9}
{"bond": "C-H", "radicals_formed": "[c]1scc2nccnc12 + [H]", "bond_dissociation_enthalpy_kcal_per_mol": 118.9}

**c1cnc2csnc2c1**

{"bond": "C-H", "radicals_formed": "[c]1cnc2csnc2c1 + [H]", "bond_dissociation_enthalpy_kcal_per_mol": 113.1}
{"bond": "C-H", "radicals_formed": "[c]1ccc2nscc2n1 + [H]", "bond_dissociation_enthalpy_kcal_per_mol": 106.5}
{"bond": "C-H", "radicals_formed": "[c]1snc2cccnc12 + [H]", "bond_dissociation_enthalpy_kcal_per_mol": 118.7}
{"bond": "C-H", "radicals_formed": "[c]1ccnc2csnc12 + [H]", "bond_dissociation_enthalpy_kcal_per_mol": 113.9}

**c1cnc2ncsc2c1**

{"bond": "C-H", "radicals_formed": "[c]1cnc2ncsc2c1 + [H]", "bond_dissociation_enthalpy_kcal_per_mol": 114.0}
{"bond": "C-H", "radicals_formed": "[c]1ccc2scnc2n1 + [H]", "bond_dissociation_enthalpy_kcal_per_mol": 107.6}
{"bond": "C-H", "radicals_formed": "[c]1nc2ncccc2s1 + [H]", "bond_dissociation_enthalpy_kcal_per_mol": 110.1}
{"bond": "C-H", "radicals_formed": "[c]1ccnc2ncsc12 + [H]", "bond_dissociation_enthalpy_kcal_per_mol": 112.5}

**c1cnc2nnsc2c1**

{"bond": "C-H", "radicals_formed": "[c]1cnc2nnsc2c1 + [H]", "bond_dissociation_enthalpy_kcal_per_mol": 114.1}
{"bond": "C-H", "radicals_formed": "[c]1ccc2snnc2n1 + [H]", "bond_dissociation_enthalpy_kcal_per_mol": 108.1}
{"bond": "C-H", "radicals_formed": "[c]1ccnc2nnsc12 + [H]", "bond_dissociation_enthalpy_kcal_per_mol": 112.7}

**c1cnc2nocc2n1**

{"bond": "C-H", "radicals_formed": "[c]1cnc2nocc2n1 + [H]", "bond_dissociation_enthalpy_kcal_per_mol": 107.3}
{"bond": "C-H", "radicals_formed": "[c]1cnc2conc2n1 + [H]", "bond_dissociation_enthalpy_kcal_per_mol": 106.3}
{"bond": "C-H", "radicals_formed": "[c]1onc2nccnc12 + [H]", "bond_dissociation_enthalpy_kcal_per_mol": 118.8}

**c1cnc2nonc2c1**

{"bond": "C-H", "radicals_formed": "[c]1cnc2nonc2c1 + [H]", "bond_dissociation_enthalpy_kcal_per_mol": 114.2}
{"bond": "C-H", "radicals_formed": "[c]1ccc2nonc2n1 + [H]", "bond_dissociation_enthalpy_kcal_per_mol": 107.1}
{"bond": "C-H", "radicals_formed": "[c]1ccnc2nonc12 + [H]", "bond_dissociation_enthalpy_kcal_per_mol": 114.4}

**c1cnc2nscc2c1**

{"bond": "C-H", "radicals_formed": "[c]1cnc2nscc2c1 + [H]", "bond_dissociation_enthalpy_kcal_per_mol": 113.8}
{"bond": "C-H", "radicals_formed": "[c]1ccc2csnc2n1 + [H]", "bond_dissociation_enthalpy_kcal_per_mol": 105.8}
{"bond": "C-H", "radicals_formed": "[c]1snc2ncccc12 + [H]", "bond_dissociation_enthalpy_kcal_per_mol": 116.6}
{"bond": "C-H", "radicals_formed": "[c]1ccnc2nscc12 + [H]", "bond_dissociation_enthalpy_kcal_per_mol": 112.1}

**c1cnc2ocnc2n1**

{"bond": "C-H", "radicals_formed": "[c]1cnc2ocnc2n1 + [H]", "bond_dissociation_enthalpy_kcal_per_mol": 109.5}
{"bond": "C-H", "radicals_formed": "[c]1cnc2ncoc2n1 + [H]", "bond_dissociation_enthalpy_kcal_per_mol": 110.0}
{"bond": "C-H", "radicals_formed": "[c]1nc2nccnc2o1 + [H]", "bond_dissociation_enthalpy_kcal_per_mol": 117.7}